Computed conformers (isolated molecules, atoms numbered as in the SMILES, hydrogens last, ±0.1 kcal/mol)

**FC(F)CC#C[C@@H]1CO1**

conformer	shape	ΔE (kcal/mol)
1	F1-C2-C4-C5 -66°	0.00
2	F1-C2-C4-C5 66°	0.02
3	F1-C2-C4-C5 58°	1.01

**FCCC#COc1ccccc1**

conformer	shape	ΔE (kcal/mol)
1	F1-C2-C3-C4 180°; C5-O6-C7-C8 2°	0.00
2	F1-C2-C3-C4 -62°; C5-O6-C7-C8 180°	0.03

**FCCC#Cc1ccc(C(F)(F)F)cc1**

conformer	shape	ΔE (kcal/mol)
1	F1-C2-C3-C4 180°; C8-C9-C10-F11 31°	0.00
2	F1-C2-C3-C4 180°; C8-C9-C10-F11 31°	0.01
3	F1-C2-C3-C4 -65°; C8-C9-C10-F11 150°	0.64

**Fc1ccc(C#CCOC(F)(F)F)cc1**

conformer	shape	ΔE (kcal/mol)
1	C7-C8-O9-C10 -180°; C8-O9-C10-F11 60°	0.00
2	C7-C8-O9-C10 89°; C8-O9-C10-F11 -178°	0.03

**Fc1ccc(C#CCOc2ccccc2)cc1**

conformer	shape	ΔE (kcal/mol)
1	C7-C8-O9-C10 72°; C8-O9-C10-C11 -1°	0.00
2	C7-C8-O9-C10 72°; C8-O9-C10-C11 177°	0.06
3	C7-C8-O9-C10 -72°; C8-O9-C10-C11 -178°	0.15
4	C7-C8-O9-C10 -180°; C8-O9-C10-C11 180°	0.88
5	C7-C8-O9-C10 -63°; C8-O9-C10-C11 -74°	1.90

**Fc1ccc(C#CCc2ccc(F)cc2)cc1**

conformer	shape	ΔE (kcal/mol)
1	C7-C8-C9-C10 -89°	0.00
2	C7-C8-C9-C10 -88°	0.09